**Isomers, computed (isolated molecules, 298.15 K)**

**C9H16O3 (±0.2 kcal/mol)**

{"isomer": "OC[C@]12CCOC[C@H]1CCOC2", "delta_h_relative_to_the_lowest_isomer_listed_kcal_per_mol": 0.0}
{"isomer": "OC[C@]12CCOC[C@@H]1CCOC2", "delta_h_relative_to_the_lowest_isomer_listed_kcal_per_mol": 0.9}

**C4H7N3OS (±0.4 kcal/mol)**

{"isomer": "N#CCNC(=O)NCS", "delta_h_relative_to_the_lowest_isomer_listed_kcal_per_mol": 0.0}
{"isomer": "CN(CO)c1nncs1", "delta_h_relative_to_the_lowest_isomer_listed_kcal_per_mol": 26.8}
{"isomer": "C[S@](=O)c1cc(N)n[nH]1", "delta_h_relative_to_the_lowest_isomer_listed_kcal_per_mol": 33.5}
{"isomer": "NNc1cnsc1CO", "delta_h_relative_to_the_lowest_isomer_listed_kcal_per_mol": 39.3}

**C11H10N8O3S (±0.3 kcal/mol)**

{"isomer": "CC(=O)Nc1cc(N[C@H](/C=N/c2ncns2)c2ncon2)no1", "delta_h_relative_to_the_lowest_isomer_listed_kcal_per_mol": 0.0}
{"isomer": "CC(=O)Nc1cc(N[C@H](/C=N\\c2ncns2)c2ncon2)no1", "delta_h_relative_to_the_lowest_isomer_listed_kcal_per_mol": 1.5}

**C6H9Br (±0.17 kcal/mol)**

{"isomer": "C=C(C)[C@H]1C[C@@H]1Br", "delta_h_relative_to_the_lowest_isomer_listed_kcal_per_mol": 0.0}
{"isomer": "C=C(C)[C@H]1C[C@H]1Br", "delta_h_relative_to_the_lowest_isomer_listed_kcal_per_mol": 0.7}

**C8H11N (±0.4 kcal/mol)**

{"isomer": "CCc1ncccc1C", "delta_h_relative_to_the_lowest_isomer_listed_kcal_per_mol": 0.0}
{"isomer": "CCc1cccnc1C", "delta_h_relative_to_the_lowest_isomer_listed_kcal_per_mol": 0.1}
{"isomer": "c1cc2c([nH]1)CCCC2", "delta_h_relative_to_the_lowest_isomer_listed_kcal_per_mol": 1.3}
{"isomer": "CCCc1ccccn1", "delta_h_relative_to_the_lowest_isomer_listed_kcal_per_mol": 2.0}
{"isomer": "CC(C)c1ccncc1", "delta_h_relative_to_the_lowest_isomer_listed_kcal_per_mol": 2.4}
{"isomer": "CNc1ccccc1C", "delta_h_relative_to_the_lowest_isomer_listed_kcal_per_mol": 3.0}
{"isomer": "c1[nH]cc2c1CCCC2", "delta_h_relative_to_the_lowest_isomer_listed_kcal_per_mol": 3.1}
{"isomer": "CNc1ccc(C)cc1", "delta_h_relative_to_the_lowest_isomer_listed_kcal_per_mol": 4.2}

**C5H10O3 (±0.18 kcal/mol)**

{"isomer": "CO/C=C/[C@H](O)OC", "delta_h_relative_to_the_lowest_isomer_listed_kcal_per_mol": 0.0}
{"isomer": "CO/C=C\\[C@H](O)OC", "delta_h_relative_to_the_lowest_isomer_listed_kcal_per_mol": 2.7}

**C4H6N4S (±0.4 kcal/mol)**

{"isomer": "CNc1ncnc(S)n1", "delta_h_relative_to_the_lowest_isomer_listed_kcal_per_mol": 0.0}
{"isomer": "NNc1nccnc1S", "delta_h_relative_to_the_lowest_isomer_listed_kcal_per_mol": 33.1}
{"isomer": "C1Nc2n[nH]nc2CS1", "delta_h_relative_to_the_lowest_isomer_listed_kcal_per_mol": 33.4}
{"isomer": "N[C@H]1CNc2snnc21", "delta_h_relative_to_the_lowest_isomer_listed_kcal_per_mol": 43.2}
{"isomer": "C=Cc1nnc(NN)s1", "delta_h_relative_to_the_lowest_isomer_listed_kcal_per_mol": 57.1}

**C14H16N2O4S2 (±0.9 kcal/mol)**

{"isomer": "C=C(C(=O)CO)[C@]1(C)S[C@@H]1OC(=O)c1nc2c(s1)CCCN2", "delta_h_relative_to_the_lowest_isomer_listed_kcal_per_mol": 0.0}
{"isomer": "C#CCc1cc(OC(N)=O)c(SCOC)c(C(N)=O)c1SC", "delta_h_relative_to_the_lowest_isomer_listed_kcal_per_mol": 8.4}